Conformers, calculated (gas phase, atoms numbered as in the SMILES, hydrogens last, ±0.4 kJ/mol)

CC(=O)C[C@@](N)(C#N)c1ccc(Cl)cc1

| conformer | shape | ΔE (kJ/mol) |
| --- | --- | --- |
| 1 | C1-C2-C4-C5 -169°; C2-C4-C5-N6 -62°; C4-C5-N6-H21 -177°; C4-C5-C9-C10 -99°; hydrogen bond N6-H···O3 2.14 Å | 0.00 |
| 2 | C1-C2-C4-C5 -169°; C2-C4-C5-N6 180°; C4-C5-N6-H21 64°; C4-C5-C9-C10 72° | 9.94 |
| 3 | C1-C2-C4-C5 160°; C2-C4-C5-N6 65°; C4-C5-N6-H21 180°; C4-C5-C9-C10 -73°; hydrogen bond N6-H···O3 2.14 Å | 10.23 |
| 4 | C1-C2-C4-C5 73°; C2-C4-C5-N6 47°; C4-C5-N6-H21 45°; C4-C5-C9-C10 112° | 15.12 |

NC(=O)/C=N/CBr

| conformer | shape | ΔE (kJ/mol) |
| --- | --- | --- |
| 1 | H8-N1-C2-O3 1°; N1-C2-C4-N5 -2°; C4-N5-C6-Br7 -115° | 0.00 |
| 2 | H8-N1-C2-O3 -180°; N1-C2-C4-N5 0°; C4-N5-C6-Br7 -180° | 9.35 |

12
NC(=O)/C=N/CBr conformer 1, 0.00 kJ/mol
N 0.7842 -1.4922 -1.4060
C -0.3439 -1.5169 -0.6710
O -1.1778 -2.4032 -0.6868
C -0.5321 -0.3270 0.2243
N 0.3441 0.5907 0.2761
C 0.0741 1.6857 1.1658
Br -0.1606 3.3044 0.1190
H 0.9704 -2.2438 -2.0420
H 1.4001 -0.7028 -1.3338
H -1.4588 -0.3294 0.8010
H -0.8345 1.5664 1.7548
H 0.9349 1.8681 1.7986

12
NC(=O)/C=N/CBr conformer 2, 9.35 kJ/mol
N -1.3188 1.7436 -0.1232
C -1.2578 0.6779 -0.9435
O -1.9542 0.5020 -1.9261
C -0.2276 -0.3465 -0.5646
N 0.5041 -0.1745 0.4574
C 1.4652 -1.2102 0.7459
Br 2.4777 -0.7726 2.3376
H -0.6973 1.7955 0.6639
H -1.9828 2.4693 -0.3135
H -0.1837 -1.2093 -1.2322
H 0.9814 -2.1606 0.9508
H 2.1938 -1.3146 -0.0526

NC(=O)/C=N\CBr

| conformer | shape | ΔE (kJ/mol) |
| --- | --- | --- |
| 1 | H8-N1-C2-O3 178°; N1-C2-C4-N5 -53°; C4-N5-C6-Br7 98° | 0.00 |
| 2 | H8-N1-C2-O3 1°; N1-C2-C4-N5 178°; C4-N5-C6-Br7 -178° | 2.71 |

12
NC(=O)/C=N\CBr conformer 1, 0.00 kJ/mol
N -0.7025 -1.0604 0.9748
C 0.1951 -0.1224 1.3491
O 0.9585 -0.2428 2.2875
C 0.2177 1.1646 0.5545
N 0.3284 1.3365 -0.7025
C 0.4283 0.1877 -1.5629
Br -1.3318 -0.2015 -2.3179
H -1.3414 -0.9118 0.2125
H -0.7663 -1.8992 1.5236
H 0.2105 2.0516 1.1808
H 1.0477 0.4294 -2.4169
H 0.7557 -0.7317 -1.0827

12
NC(=O)/C=N\CBr conformer 2, 2.71 kJ/mol
N -1.2021 1.9706 0.3101
C -0.7545 0.6927 0.2469
O -1.3762 -0.2581 0.6808
C 0.5883 0.5545 -0.4184
N 1.2476 -0.5181 -0.5723
C 0.7416 -1.7726 -0.0919
Br 2.0463 -3.1763 -0.4522
H -2.0836 2.1495 0.7549
H -0.6601 2.7398 -0.0319
H 1.0390 1.4654 -0.8086
H 0.5831 -1.7769 0.9801
H -0.1693 -2.0706 -0.5976

COC[C@@H]1CC[C@@H](CC#N)C1

| conformer | shape | ΔE (kJ/mol) |
| --- | --- | --- |
| 1 | C1-O2-C3-C4 179°; O2-C3-C4-C5 63°; C6-C7-C8-C9 60° | 0.00 |
| 2 | C1-O2-C3-C4 -180°; O2-C3-C4-C5 63°; C6-C7-C8-C9 -61° | 1.45 |
| 3 | C1-O2-C3-C4 178°; O2-C3-C4-C5 62°; C6-C7-C8-C9 178° | 1.49 |
| 4 | C1-O2-C3-C4 -178°; O2-C3-C4-C5 -176°; C6-C7-C8-C9 -63° | 2.46 |